## Acidities of CSc1cccc2cc(CN)[nH]c12 (computed, gas phase, 298.15 K, from a machine-learned potential, ±0.6 kcal/mol)

ion formed              atom  deprotonation enthalpy (kcal/mol)
CSc1cccc2cc(CN)[n-]c12  N     343.7